Tautomers, calculated (gas phase, 298.15 K, ±0.02 eV)

tautomer A: tautomer B; ΔH (A to B) (eV); ΔG (A to B) (eV)
COC(O)=C1COC(C(C)(C)C)C1: COC(=O)C1COC(C(C)(C)C)C1; -1.207; -1.193
COC(O)=C1COC(C)C1: COC(=O)C1COC(C)C1; -1.201; -1.173